Computed weakest bonds of unstable molecules (isolated molecules, 298.15 K, ±0.4 kcal/mol)

molecule	weakest bond	bond dissociation enthalpy (kcal/mol)
O=C(CCO)OO	O-O	46.9
OOCC1CC1	O-O	43.7
CC(=O)NCC=CCO[N+](=O)[O-]	N-O	42.0